Vibrations (computed, isolated molecules, harmonic)

**O=C1[C@@H](CCO)CC[C@@H]1[C@H]1CO1, C9H14O3**

Vibrational wavenumbers, cm⁻¹: 35, 69, 100, 115, 164, 195, 230, 247, 284, 354, 396, 410, 456, 500, 550, 576, 605, 699, 744, 806, 856, 886, 892, 912, 930, 970, 987, 1005, 1037, 1049, 1066, 1104, 1119, 1129, 1164, 1172, 1178, 1190, 1198, 1224, 1270, 1280, 1297, 1308, 1329, 1335, 1367, 1379, 1390, 1394, 1437, 1440, 1482, 1498, 1509, 1528, 1532, 1784, 3001, 3026, 3034, 3043, 3050, 3060, 3080, 3101, 3110, 3116, 3119, 3126, 3235, 3812
Zero-point energy: 587 kJ/mol
Entropy at 298.15 K (vibrations below 60 cm^-1 counted as 60): 442.4 J/(mol K)
Rotational constants (GHz): 1.811, 0.635, 0.564

**O=C1[C@@H](CCO)CC[C@H]1[C@H]1CO1, C9H14O3**

Vibrational wavenumbers, cm⁻¹: 49, 58, 95, 132, 148, 176, 228, 259, 293, 319, 370, 416, 426, 480, 556, 608, 641, 652, 781, 819, 853, 881, 884, 904, 931, 967, 986, 1003, 1048, 1057, 1063, 1101, 1108, 1133, 1150, 1158, 1174, 1193, 1212, 1232, 1258, 1278, 1290, 1296, 1315, 1334, 1347, 1369, 1387, 1393, 1436, 1453, 1483, 1499, 1510, 1528, 1535, 1785, 2999, 3029, 3043, 3052, 3062, 3080, 3086, 3103, 3110, 3118, 3119, 3148, 3214, 3810
Zero-point energy: 586 kJ/mol
Entropy at 298.15 K (vibrations below 60 cm^-1 counted as 60): 445.2 J/(mol K)
Rotational constants (GHz): 1.471, 0.706, 0.631